Conformers (calculated, gas phase, atoms numbered as in the SMILES, hydrogens last, ±0.1 kcal/mol):

O=C(Cc1occc1Br)[C@@H]1CC[C@@H]2[C@H](CCO)NS[C@@H]2C1:

conformer: shape | energy above the lowest (kcal/mol)
1: O1-C2-C3-C4 133°; C2-C3-C4-O5 -74°; O1-C2-C10-C11 32°; C13-C14-C15-C16 178°; C14-C15-C16-O17 72° | 0.00
2: O1-C2-C3-C4 -13°; C2-C3-C4-O5 85°; O1-C2-C10-C11 88°; C13-C14-C15-C16 178°; C14-C15-C16-O17 72° | 1.65
3: O1-C2-C3-C4 10°; C2-C3-C4-O5 80°; O1-C2-C10-C11 34°; C13-C14-C15-C16 -175°; C14-C15-C16-O17 -49° | 2.99
4: O1-C2-C3-C4 -15°; C2-C3-C4-O5 91°; O1-C2-C10-C11 91°; C13-C14-C15-C16 180°; C14-C15-C16-O17 -63° | 3.07
5: O1-C2-C3-C4 141°; C2-C3-C4-O5 -60°; O1-C2-C10-C11 116°; C13-C14-C15-C16 59°; C14-C15-C16-O17 173° | 3.67

O=C(Cc1occc1Br)[C@@H]1CC[C@@H]2[C@H](CCO)NS[C@H]2C1:

1: O1-C2-C3-C4 144°; C2-C3-C4-O5 112°; O1-C2-C10-C11 118°; C13-C14-C15-C16 -59°; C14-C15-C16-O17 -63°; C2 on C10 axial; C14 on C13 equatorial; S19 on C20 equatorial; hydrogen bond N18-H···O17 2.22 Å | 0.00
2: O1-C2-C3-C4 13°; C2-C3-C4-O5 -89°; O1-C2-C10-C11 14°; C13-C14-C15-C16 -180°; C14-C15-C16-O17 71° | 0.22
3: O1-C2-C3-C4 147°; C2-C3-C4-O5 119°; O1-C2-C10-C11 120°; C13-C14-C15-C16 -60°; C14-C15-C16-O17 -172°; C2 on C10 axial; C14 on C13 equatorial; S19 on C20 equatorial | 0.46
4: O1-C2-C3-C4 -24°; C2-C3-C4-O5 97°; O1-C2-C10-C11 105°; C13-C14-C15-C16 86°; C14-C15-C16-O17 177°; C2 on C10 axial; C14 on C13 equatorial; S19 on C20 equatorial | 0.93
5: O1-C2-C3-C4 -122°; C2-C3-C4-O5 77°; O1-C2-C10-C11 51°; C13-C14-C15-C16 -174°; C14-C15-C16-O17 -174° | 2.12

O=C(Cc1occc1Br)[C@@H]1CC[C@H]2[C@@H](CCO)NS[C@@H]2C1:

1: O1-C2-C3-C4 -143°; C2-C3-C4-O5 63°; O1-C2-C10-C11 13°; C13-C14-C15-C16 -180°; C14-C15-C16-O17 -72°; C2 on C10 equatorial; C14 on C13 equatorial; S19 on C20 equatorial | 0.00
2: O1-C2-C3-C4 -132°; C2-C3-C4-O5 77°; O1-C2-C10-C11 80°; C13-C14-C15-C16 -180°; C14-C15-C16-O17 -72°; C2 on C10 equatorial; C14 on C13 equatorial; S19 on C20 equatorial | 0.19
3: O1-C2-C3-C4 145°; C2-C3-C4-O5 100°; O1-C2-C10-C11 46°; C13-C14-C15-C16 -180°; C14-C15-C16-O17 -71°; C2 on C10 equatorial; C14 on C13 equatorial; S19 on C20 equatorial | 1.08
4: O1-C2-C3-C4 10°; C2-C3-C4-O5 76°; O1-C2-C10-C11 32°; C13-C14-C15-C16 -180°; C14-C15-C16-O17 -72°; C2 on C10 equatorial; C14 on C13 equatorial; S19 on C20 equatorial | 1.84
5: O1-C2-C3-C4 9°; C2-C3-C4-O5 74°; O1-C2-C10-C11 -99°; C13-C14-C15-C16 -180°; C14-C15-C16-O17 -72°; C2 on C10 equatorial; C14 on C13 equatorial; S19 on C20 equatorial | 3.05

O=C(Cc1onc2c1CCC2)c1nnno1:

1: O1-C2-C3-C4 -113°; C2-C3-C4-O5 72°; O1-C2-C12-N13 -163° | 0.00
2: O1-C2-C3-C4 -112°; C2-C3-C4-O5 77°; O1-C2-C12-N13 -168° | 0.06
3: O1-C2-C3-C4 104°; C2-C3-C4-O5 141°; O1-C2-C12-N13 166° | 0.90
4: O1-C2-C3-C4 101°; C2-C3-C4-O5 139°; O1-C2-C12-N13 164° | 0.92
5: O1-C2-C3-C4 6°; C2-C3-C4-O5 102°; O1-C2-C12-N13 177° | 1.09